# Calculated effects of one substituent (gas phase, 298.15 K, ±0.5 kcal/mol)

## Bond dissociation enthalpy

substituent,molecule,product,bond dissociation enthalpy (kcal/mol)
bromo,COC(=O)CC(N)CBr,COC(=O)C[C](N)CBr + [H],84.2
tert-butyl,COC(=O)CC(N)CC(C)(C)C,COC(=O)C[C](N)CC(C)(C)C + [H],89.1
mercapto,COC(=O)CC(N)CS,COC(=O)C[C](N)CS + [H],89.6
dimethylamino,COC(=O)CC(N)CN(C)C,COC(=O)C[C](N)CN(C)C + [H],90.2
isopropyl,COC(=O)CC(N)CC(C)C,COC(=O)C[C](N)CC(C)C + [H],90.4
acetyl,COC(=O)CC(N)CC(C)=O,COC(=O)C[C](N)CC(C)=O + [H],90.7
vinyl,C=CCC(N)CC(=O)OC,C=CC[C](N)CC(=O)OC + [H],90.7
trifluoromethyl,COC(=O)CC(N)CC(F)(F)F,COC(=O)C[C](N)CC(F)(F)F + [H],90.9
methylsulfonyl,COC(=O)CC(N)CS(C)(=O)=O,COC(=O)C[C](N)CS(C)(=O)=O + [H],91.0
acetoxy,COC(=O)CC(N)COC(C)=O,COC(=O)C[C](N)COC(C)=O + [H],91.1
formyl,COC(=O)CC(N)CC=O,COC(=O)C[C](N)CC=O + [H],91.1
carbamoyl,COC(=O)CC(N)CC(N)=O,COC(=O)C[C](N)CC(N)=O + [H],91.1
aminomethyl,COC(=O)CC(N)CCN,COC(=O)C[C](N)CCN + [H],91.2
carboxy,COC(=O)CC(N)CC(=O)O,COC(=O)C[C](N)CC(=O)O + [H],91.4
phenyl,COC(=O)CC(N)Cc1ccccc1,COC(=O)C[C](N)Cc1ccccc1 + [H],91.5
methoxycarbonyl,COC(=O)CC(N)CC(=O)OC,COC(=O)C[C](N)CC(=O)OC + [H],91.5
hydroxymethyl,COC(=O)CC(N)CCO,COC(=O)C[C](N)CCO + [H],91.6
cyano,COC(=O)CC(N)CC#N,COC(=O)C[C](N)CC#N + [H],91.7
acetamido,COC(=O)CC(N)CNC(C)=O,COC(=O)C[C](N)CNC(C)=O + [H],91.8
hydroxy,COC(=O)CC(N)CO,COC(=O)C[C](N)CO + [H],92.4

substituent,molecule,product,bond dissociation enthalpy (kcal/mol)
4-aminophenyl,COCC(Cl)c1ccc(N)cc1,COC[CH]c1ccc(N)cc1 + [Cl],72.9
chloro,COCC(Cl)Cl,COC[CH]Cl + [Cl],79.6
acetoxy,COCC(Cl)OC(C)=O,COC[CH]OC(C)=O + [Cl],83.6
H,COCCCl,[CH2]COC + [Cl],84.8
fluoro,COCC(F)Cl,COC[CH]F + [Cl],85.3
aminomethyl,COCC(Cl)CN,COC[CH]CN + [Cl],87.1

## Loss of hydrogen from the alcohol

substituent,molecule,product,reaction enthalpy (kcal/mol)
carbamoyl,NC(=O)COC(=O)C(O)C1CC1,NC(=O)COC(=O)C(=O)C1CC1 + [H][H],17.7
methylthio,CSCOC(=O)C(O)C1CC1,CSCOC(=O)C(=O)C1CC1 + [H][H],18.3
tert-butyl,CC(C)(C)COC(=O)C(O)C1CC1,CC(C)(C)COC(=O)C(=O)C1CC1 + [H][H],18.9
vinyl,C=CCOC(=O)C(O)C1CC1,C=CCOC(=O)C(=O)C1CC1 + [H][H],18.9
methyl,CCOC(=O)C(O)C1CC1,CCOC(=O)C(=O)C1CC1 + [H][H],19.1
cyano,N#CCOC(=O)C(O)C1CC1,N#CCOC(=O)C(=O)C1CC1 + [H][H],19.1
trifluoromethyl,O=C(OCC(F)(F)F)C(O)C1CC1,O=C(OCC(F)(F)F)C(=O)C1CC1 + [H][H],19.2
benzyl,O=C(OCCc1ccccc1)C(O)C1CC1,O=C(OCCc1ccccc1)C(=O)C1CC1 + [H][H],19.2
phenyl,O=C(OCc1ccccc1)C(O)C1CC1,O=C(OCc1ccccc1)C(=O)C1CC1 + [H][H],19.2
formyl,O=CCOC(=O)C(O)C1CC1,O=CCOC(=O)C(=O)C1CC1 + [H][H],19.3
methoxy,COCOC(=O)C(O)C1CC1,COCOC(=O)C(=O)C1CC1 + [H][H],19.3
chloro,O=C(OCCl)C(O)C1CC1,O=C(OCCl)C(=O)C1CC1 + [H][H],19.3
isopropyl,CC(C)COC(=O)C(O)C1CC1,CC(C)COC(=O)C(=O)C1CC1 + [H][H],19.3
acetyl,CC(=O)COC(=O)C(O)C1CC1,CC(=O)COC(=O)C(=O)C1CC1 + [H][H],19.4
fluoro,O=C(OCF)C(O)C1CC1,O=C(OCF)C(=O)C1CC1 + [H][H],19.4
carboxy,O=C(O)COC(=O)C(O)C1CC1,O=C(O)COC(=O)C(=O)C1CC1 + [H][H],19.4
cyclopropyl,O=C(OCC1CC1)C(O)C1CC1,O=C(OCC1CC1)C(=O)C1CC1 + [H][H],19.4
ethynyl,C#CCOC(=O)C(O)C1CC1,C#CCOC(=O)C(=O)C1CC1 + [H][H],19.4
acetamido,CC(=O)NCOC(=O)C(O)C1CC1,CC(=O)NCOC(=O)C(=O)C1CC1 + [H][H],19.8
acetoxy,CC(=O)OCOC(=O)C(O)C1CC1,CC(=O)OCOC(=O)C(=O)C1CC1 + [H][H],20.3